**Computed heats of reaction (isolated molecules, 298.15 K, from a machine-learned potential, ±0.8 kcal/mol)**

| reaction | heat of reaction (kcal/mol) | ΔG (kcal/mol) |
| --- | --- | --- |
| CSc1cccc2ccc(C(N)=O)cc12 + chlorine (ClCl) -> CSc1cccc2ccc(C(N)=O)c(Cl)c12 + hydrogen chloride (Cl) | -16.5 | -15.6 |
| CSc1cccc2ccc(C(N)=O)cc12 + hydrogen peroxide (OO) -> CS(=O)c1cccc2ccc(C(N)=O)cc12 + water (O) | -50.4 | -48.6 |
| CSc1cccc2ccc(C(N)=O)cc12 + chlorine (ClCl) -> NC(=O)c1ccc2cccc(SCCl)c2c1 + hydrogen chloride (Cl) | -27.0 | -26.0 |
| CSc1cccc2ccc(C(N)=O)cc12 + nitric acid (O[N+](=O)[O-]) -> CSc1cc([N+](=O)[O-])cc2ccc(C(N)=O)cc12 + water (O) | -30.9 | -29.1 |
| CSc1cccc2ccc(C(N)=O)cc12 + methane (C) -> CSc1cccc2ccc(C)cc12 + formamide (NC=O) | 8.5 | 5.6 |
| CSc1cccc2ccc(C(N)=O)cc12 + water (O) -> CSc1cccc2ccc(C(=O)O)cc12 + ammonia (N) | 0.4 | 0.5 |
| CSc1cccc2ccc(C(N)=O)cc12 + chlorine (ClCl) -> CSc1cc(Cl)cc2ccc(C(N)=O)cc12 + hydrogen chloride (Cl) | -29.0 | -28.5 |
| CSc1cccc2ccc(C(N)=O)cc12 + nitric acid (O[N+](=O)[O-]) -> CSc1c([N+](=O)[O-])ccc2ccc(C(N)=O)cc12 + water (O) | -25.3 | -23.7 |
| CSc1cccc2ccc(C=O)cc12 + hydrogen cyanide (C#N) -> CSc1cccc2ccc(C(O)C#N)cc12 | -7.9 | 2.9 |
| CSc1cccc2ccc(C=O)cc12 + nitric acid (O[N+](=O)[O-]) -> CSc1cccc2c([N+](=O)[O-])cc(C=O)cc12 + water (O) | -25.0 | -23.6 |
| CSc1cccc2ccc(C=O)cc12 + chlorine (ClCl) -> O=Cc1ccc2cccc(SCCl)c2c1 + hydrogen chloride (Cl) | -27.0 | -26.0 |
| CSc1cccc2ccc(C=O)cc12 + hydroxylamine (NO) -> CSc1cccc2ccc(C=NO)cc12 + water (O) | -12.7 | -11.3 |
| CSc1cccc2ccc(C=O)cc12 + methane (C) -> formaldehyde (C=O) + CSc1cccc2ccc(C)cc12 | 12.7 | 11.0 |
| CSc1cccc2ccc(C=O)cc12 + chlorine (ClCl) -> CSc1ccc(Cl)c2ccc(C=O)cc12 + hydrogen chloride (Cl) | -28.5 | -28.0 |
| CSc1cccc2ccc(C=O)cc12 + methylamine (CN) -> CN=Cc1ccc2cccc(SC)c2c1 + water (O) | -5.4 | -4.0 |
| CSc1cccc2ccc(C=O)cc12 + hydrogen peroxide (OO) -> CSc1cccc2ccc(C(=O)O)cc12 + water (O) | -86.7 | -85.3 |
| CSc1cccc2ccc(F)cc12 + chlorine (ClCl) -> CSc1cccc2c(Cl)cc(F)cc12 + hydrogen chloride (Cl) | -28.3 | -27.7 |
| CSc1cccc2ccc(F)cc12 + nitric acid (O[N+](=O)[O-]) -> CSc1ccc([N+](=O)[O-])c2ccc(F)cc12 + water (O) | -25.9 | -24.5 |
| CSc1cccc2ccc(F)cc12 + nitric acid (O[N+](=O)[O-]) -> CSc1cc([N+](=O)[O-])cc2ccc(F)cc12 + water (O) | -29.9 | -28.5 |
| CSc1cccc2ccc(F)cc12 + hydrogen peroxide (OO) -> CS(=O)c1cccc2ccc(F)cc12 + water (O) | -50.7 | -49.0 |
| CSc1cccc2ccc(F)cc12 + chlorine (ClCl) -> Fc1ccc2cccc(SCCl)c2c1 + hydrogen chloride (Cl) | -27.2 | -26.3 |
| CSc1cccc2ccc(F)cc12 + chlorine (ClCl) -> CSc1cc(Cl)cc2ccc(F)cc12 + hydrogen chloride (Cl) | -28.9 | -28.5 |
| CSc1cccc2ccc(O)cc12 + nitric acid (O[N+](=O)[O-]) -> CSc1cc([N+](=O)[O-])cc2ccc(O)cc12 + water (O) | -30.6 | -29.2 |
| CSc1cccc2ccc(O)cc12 + chlorine (ClCl) -> Oc1ccc2cccc(SCCl)c2c1 + hydrogen chloride (Cl) | -27.3 | -26.3 |
| CSc1cccc2ccc(O)cc12 + nitric acid (O[N+](=O)[O-]) -> CSc1ccc([N+](=O)[O-])c2ccc(O)cc12 + water (O) | -25.9 | -24.5 |
| CSc1cccc2ccc(O)cc12 + hydrogen peroxide (OO) -> CS(=O)c1cccc2ccc(O)cc12 + water (O) | -50.8 | -49.0 |
| CSc1cccc2ccc(O)cc12 + chlorine (ClCl) -> CSc1cc(Cl)cc2ccc(O)cc12 + hydrogen chloride (Cl) | -29.1 | -28.7 |
| CSc1cccc2ccc(O)cc12 + chlorine (ClCl) -> CSc1cccc2cc(Cl)c(O)cc12 + hydrogen chloride (Cl) | -29.7 | -29.1 |
| CSc1cccc2ccc(OC(C)=O)cc12 + chlorine (ClCl) -> CC(=O)Oc1ccc2cccc(SCCl)c2c1 + hydrogen chloride (Cl) | -27.5 | -26.5 |
| CSc1cccc2ccc(OC(C)=O)cc12 + nitric acid (O[N+](=O)[O-]) -> CSc1cccc2cc([N+](=O)[O-])c(OC(C)=O)cc12 + water (O) | -25.9 | -24.1 |
| CSc1cccc2ccc(OC(C)=O)cc12 + methane (C) -> ethane (CC) + CSc1cccc2ccc(OC=O)cc12 | 10.3 | 10.0 |
| CSc1cccc2ccc(OC(C)=O)cc12 + chlorine (ClCl) -> CSc1cccc2cc(Cl)c(OC(C)=O)cc12 + hydrogen chloride (Cl) | -27.9 | -27.3 |
| CSc1cccc2ccc(OC(C)=O)cc12 + water (O) -> acetic acid (CC(=O)O) + CSc1cccc2ccc(O)cc12 | -2.0 | -3.5 |
| CSc1cccc2ccc(OC(C)=O)cc12 + nitric acid (O[N+](=O)[O-]) -> CSc1cc([N+](=O)[O-])cc2ccc(OC(C)=O)cc12 + water (O) | -30.2 | -28.6 |
| CSc1cccc2ccc(OC(C)=O)cc12 + chlorine (ClCl) -> CSc1cccc2c(Cl)cc(OC(C)=O)cc12 + hydrogen chloride (Cl) | -28.6 | -28.0 |
| CSc1cccc2ccc(OC(C)=O)cc12 + hydrogen peroxide (OO) -> CC(=O)Oc1ccc2cccc(S(C)=O)c2c1 + water (O) | -51.1 | -49.4 |
| Cc1ccc2cccc(-c3ccccc3)c2c1 + chlorine (ClCl) -> Cc1ccc2cccc(-c3ccc(Cl)cc3)c2c1 + hydrogen chloride (Cl) | -30.0 | -29.2 |
| Cc1ccc2cccc(-c3ccccc3)c2c1 + chlorine (ClCl) -> Cc1ccc2cc(Cl)cc(-c3ccccc3)c2c1 + hydrogen chloride (Cl) | -29.6 | -29.1 |
| Cc1ccc2cccc(-c3ccccc3)c2c1 + chlorine (ClCl) -> ClCc1ccc2cccc(-c3ccccc3)c2c1 + hydrogen chloride (Cl) | -27.9 | -26.7 |
| Cc1ccc2cccc(-c3ccccc3)c2c1 + nitric acid (O[N+](=O)[O-]) -> Cc1ccc2c([N+](=O)[O-])ccc(-c3ccccc3)c2c1 + water (O) | -27.7 | -26.0 |
| Cc1ccc2cccc(-c3ccccc3)c2c1 + nitric acid (O[N+](=O)[O-]) -> Cc1ccc2cccc(-c3ccccc3)c2c1[N+](=O)[O-] + water (O) | -23.6 | -21.2 |
| Cc1ccc2cccc(C#N)c2c1 + nitric acid (O[N+](=O)[O-]) -> Cc1ccc2cccc(C#N)c2c1[N+](=O)[O-] + water (O) | -19.9 | -18.5 |
| Cc1ccc2cccc(C#N)c2c1 + water (O) -> Cc1ccc2cccc(C(N)=O)c2c1 | -14.8 | -3.5 |
| Cc1ccc2cccc(C#N)c2c1 + chlorine (ClCl) -> N#Cc1cccc2ccc(CCl)cc12 + hydrogen chloride (Cl) | -26.5 | -25.8 |
| Cc1ccc2cccc(C#N)c2c1 + chlorine (ClCl) -> Cc1ccc2ccc(Cl)c(C#N)c2c1 + hydrogen chloride (Cl) | -27.6 | -27.1 |
| Cc1ccc2cccc(C#N)c2c1 + nitric acid (O[N+](=O)[O-]) -> Cc1ccc2cc([N+](=O)[O-])cc(C#N)c2c1 + water (O) | -28.8 | -27.5 |
| Cc1ccc2cccc(C#N)c2c1 + methane (C) -> hydrogen cyanide (C#N) + Cc1ccc2cccc(C)c2c1 | 10.0 | 9.6 |
| Cc1ccc2cccc(C#N)c2c1 + chlorine (ClCl) -> Cc1cc2c(C#N)cccc2cc1Cl + hydrogen chloride (Cl) | -29.4 | -28.6 |
| Cc1ccc2cccc(C(C)C)c2c1 + chlorine (ClCl) -> Cc1cc(Cl)c2cccc(C(C)C)c2c1 + hydrogen chloride (Cl) | -29.4 | -28.7 |
| Cc1ccc2cccc(C(C)C)c2c1 + methane (C) -> propane (CCC) + Cc1ccc2cccc(C)c2c1 | 2.4 | 0.3 |
| Cc1ccc2cccc(C(C)C)c2c1 + nitric acid (O[N+](=O)[O-]) -> Cc1ccc2cccc(C(C)C)c2c1[N+](=O)[O-] + water (O) | -22.0 | -20.3 |
| Cc1ccc2cccc(C(C)C)c2c1 + chlorine (ClCl) -> Cc1ccc2cc(Cl)cc(C(C)C)c2c1 + hydrogen chloride (Cl) | -30.0 | -29.6 |
| Cc1ccc2cccc(C(C)C)c2c1 + chlorine (ClCl) -> CC(C)c1cccc2ccc(CCl)cc12 + hydrogen chloride (Cl) | -27.4 | -26.5 |
| Cc1ccc2cccc(C(C)C)c2c1 + chlorine (ClCl) -> Cc1ccc2cccc(C(C)(C)Cl)c2c1 + hydrogen chloride (Cl) | -28.7 | -27.5 |
| Cc1ccc2cccc(C(C)C)c2c1 + nitric acid (O[N+](=O)[O-]) -> Cc1cc2c(C(C)C)cccc2cc1[N+](=O)[O-] + water (O) | -28.7 | -26.7 |
| Cc1ccc2cccc(CO)c2c1 + chlorine (ClCl) -> Cc1ccc2cccc(C(O)Cl)c2c1 + hydrogen chloride (Cl) | -32.2 | -31.4 |
| Cc1ccc2cccc(CO)c2c1 + nitric acid (O[N+](=O)[O-]) -> Cc1ccc2c([N+](=O)[O-])ccc(CO)c2c1 + water (O) | -26.8 | -25.5 |
| Cc1ccc2cccc(CO)c2c1 + chlorine (ClCl) -> OCc1cccc2ccc(CCl)cc12 + hydrogen chloride (Cl) | -27.2 | -26.4 |
| Cc1ccc2cccc(CO)c2c1 + chlorine (ClCl) -> Cc1cc(Cl)c2cccc(CO)c2c1 + hydrogen chloride (Cl) | -29.3 | -28.8 |
| Cc1ccc2cccc(CO)c2c1 + nitric acid (O[N+](=O)[O-]) -> Cc1ccc2cc([N+](=O)[O-])cc(CO)c2c1 + water (O) | -31.1 | -29.7 |
| Cc1ccc2cccc(CO)c2c1 + chlorine (ClCl) -> Cc1ccc2cccc(CO)c2c1Cl + hydrogen chloride (Cl) | -23.7 | -22.2 |
| Cc1ccc2cccc(CO)c2c1 -> Cc1ccc2cccc(C=O)c2c1 + hydrogen ([H][H]) | 14.7 | 6.1 |
| Cc1ccc2cccc(CO)c2c1 + methane (C) -> methanol (CO) + Cc1ccc2cccc(C)c2c1 | 4.7 | 2.7 |
| Cc1ccc2cccc(Cl)c2c1 + chlorine (ClCl) -> ClCc1ccc2cccc(Cl)c2c1 + hydrogen chloride (Cl) | -27.0 | -26.2 |
| Cc1ccc2cccc(Cl)c2c1 + chlorine (ClCl) -> Cc1ccc2ccc(Cl)c(Cl)c2c1 + hydrogen chloride (Cl) | -27.4 | -26.9 |
| Cc1ccc2cccc(Cl)c2c1 + nitric acid (O[N+](=O)[O-]) -> Cc1ccc2ccc([N+](=O)[O-])c(Cl)c2c1 + water (O) | -23.6 | -22.3 |
| Cc1ccc2cccc(Cl)c2c1 + nitric acid (O[N+](=O)[O-]) -> Cc1cc2c(Cl)cccc2cc1[N+](=O)[O-] + water (O) | -27.7 | -25.8 |
| Cc1ccc2cccc(Cl)c2c1 + chlorine (ClCl) -> Cc1cc(Cl)c2cccc(Cl)c2c1 + hydrogen chloride (Cl) | -29.0 | -28.5 |
| Cc1ccc2cccc(F)c2c1 + nitric acid (O[N+](=O)[O-]) -> Cc1ccc2cccc(F)c2c1[N+](=O)[O-] + water (O) | -23.1 | -22.0 |
| Cc1ccc2cccc(F)c2c1 + nitric acid (O[N+](=O)[O-]) -> Cc1cc2c(F)cccc2cc1[N+](=O)[O-] + water (O) | -27.7 | -25.8 |
| Cc1ccc2cccc(F)c2c1 + chlorine (ClCl) -> Fc1cccc2ccc(CCl)cc12 + hydrogen chloride (Cl) | -27.0 | -26.2 |
| Cc1ccc2cccc(F)c2c1 + chlorine (ClCl) -> Cc1cc2c(F)cccc2cc1Cl + hydrogen chloride (Cl) | -29.8 | -28.8 |
| Cc1ccc2cccc(F)c2c1 + chlorine (ClCl) -> Cc1ccc2cccc(F)c2c1Cl + hydrogen chloride (Cl) | -24.3 | -23.4 |
| Cc1ccc2cccc(N(C)C)c2c1 + chlorine (ClCl) -> Cc1ccc2cccc(N(C)C)c2c1Cl + hydrogen chloride (Cl) | -22.5 | -21.3 |
| Cc1ccc2cccc(N(C)C)c2c1 + chlorine (ClCl) -> Cc1ccc2cccc(N(C)CCl)c2c1 + hydrogen chloride (Cl) | -33.6 | -33.2 |
| Cc1ccc2cccc(N(C)C)c2c1 + chlorine (ClCl) -> CN(C)c1cccc2ccc(CCl)cc12 + hydrogen chloride (Cl) | -27.6 | -26.8 |
| Cc1ccc2cccc(N(C)C)c2c1 + nitric acid (O[N+](=O)[O-]) -> Cc1ccc2ccc([N+](=O)[O-])c(N(C)C)c2c1 + water (O) | -26.2 | -25.0 |
| Cc1ccc2cccc(N(C)C)c2c1 + nitric acid (O[N+](=O)[O-]) -> Cc1cc2c(N(C)C)cccc2cc1[N+](=O)[O-] + water (O) | -28.7 | -26.8 |
| Cc1ccc2cccc(N(C)C)c2c1 + chlorine (ClCl) -> Cc1ccc2ccc(Cl)c(N(C)C)c2c1 + hydrogen chloride (Cl) | -26.4 | -26.6 |